Calculated geometry (gas phase, Å, at the energy minimum)

27
C11H11NO4
C -1.168 0.992 -0.720
C -2.941 0.492 -2.546
H -1.618 2.481 0.754
C 2.747 -2.163 3.197
H -0.417 -0.622 -1.959
H -2.667 -0.549 -2.459
H -1.002 1.033 -3.478
H 0.099 1.709 2.360
C 0.622 -0.493 -0.115
H -2.323 2.260 -3.737
H 3.740 -1.829 2.910
C 0.797 0.128 1.119
H -2.777 2.309 -1.302
C -0.340 -0.091 -1.021
N 1.532 -1.558 -0.550
O 2.385 0.427 2.865
H 2.670 -3.242 3.131
O 2.721 -1.406 -0.316
H 2.524 -1.818 4.202
C -2.202 1.469 -1.664
O 1.777 -1.655 2.271
C 1.757 -0.324 2.165
O 1.043 -2.502 -1.154
H -3.990 0.675 -2.716
C -1.951 1.433 -3.153
C -0.026 1.211 1.409
C -0.990 1.636 0.505
SMILES: COC(=O)c1ccc(C2CC2)cc1[N+](=O)[O-]